**Electron affinities of radicals, computed (isolated molecules, 298.15 K, ±0.02 eV)**

radical: anion, electron affinity (eV)
O=C([CH]N[N+](=O)[O-])OCC(F)(F)F: O=C([CH-]N[N+](=O)[O-])OCC(F)(F)F, 2.594
[C]#CCC=CCc1ccccc1: [C-]#CCC=CCc1ccccc1, 3.065
O=C([N]C1OCCc2nnsc21)n1cnnn1: O=C([N-]C1OCCc2nnsc21)n1cnnn1, 4.659